A relaxed molecule, calculated positions (Å). Atoms in no particular order

atom x y z
C1 1.199 -1.505 1.779
H2 1.294 2.283 0.874
H3 1.995 -3.047 2.463
O4 1.473 -2.819 1.684
C5 0.100 0.467 0.697
H6 -0.344 0.709 1.658
O7 -2.587 -0.452 0.055
H8 -1.679 0.487 -2.818
H9 -0.572 -1.585 0.639
O10 0.118 1.314 -2.742
H11 -3.081 -0.485 -2.401
N12 -2.281 0.058 -2.133
H13 0.880 -1.305 -0.302
H14 2.274 0.805 0.817
O15 1.483 1.397 -0.981
H16 -1.162 1.948 -0.209
C17 -0.753 0.966 -0.470
C18 0.280 1.234 -1.554
C19 -1.959 0.105 -0.828
C20 1.369 1.280 0.457
O21 1.585 -0.824 2.693
C22 0.366 -1.031 0.623

Bonds of each atom but hydrogen, with their lengths:
C1: O4 1.346, O21 1.203, C22 1.502
O4: C1 1.346, H3 0.965
C5: H6 1.086, C17 1.529, C20 1.526, C22 1.523
O7: C19 1.218
O10: C18 1.202
N12: H8 1.008, H11 1.003, C19 1.345
O15: C18 1.342, C20 1.447
C17: C5 1.529, H16 1.095, C18 1.521, C19 1.524
C18: O10 1.202, O15 1.342, C17 1.521
C19: O7 1.218, N12 1.345, C17 1.524
C20: H2 1.089, C5 1.526, H14 1.084, O15 1.447
O21: C1 1.203
C22: C1 1.502, C5 1.523, H9 1.090, H13 1.093

Double bonds: C1=O21, O7=C19, O10=C18

SMILES: NC(=O)[C@@H]1C(=O)OC[C@@H]1CC(=O)O

Atoms in the order of the SMILES: N12, C19, O7, C17, C18, O10, O15, C20, C5, C22, C1, O21, O4